Calculated isomers (gas phase, 298.15 K):

C5H6F3NO (±0.8 kJ/mol)

isomer: enthalpy above the lowest of these (kJ/mol)
C/N=C(\CC=O)C(F)(F)F: 0
C/N=C(/CC=O)C(F)(F)F: 4

C9H11BFN6O4PS (±1.4 kJ/mol)

CO[C@H](/N=C/c1nnon1)[P@@](C)c1ncc(F)nc1SB(O)O: 0
CO[C@H](/N=C/c1nnon1)[P@](C)c1ncc(F)nc1SB(O)O: 1
CO[C@H](/N=C\c1nnon1)[P@](C)c1ncc(F)nc1SB(O)O: 16
CO[C@H](/N=C\c1nnon1)[P@@](C)c1ncc(F)nc1SB(O)O: 20

C6H5N3 (±1.7 kJ/mol)

c1cc2nc[nH]c2cn1: 0
c1cnc2[nH]ncc2c1: 46
c1cnc2cn[nH]c2c1: 63
c1cc2cc[nH]c2nn1: 97
c1cc2c[nH]cc2nn1: 153